# Isomers, computed (gas phase, 298.15 K)

## C10H19NO (±0.01 eV)

isomer	ΔH relative to the lowest isomer listed (eV)
C1COCC[C@@H]2CNCC[C@@H]2C1	0.000
C1COCC[C@@H]2CNCC[C@H]2C1	0.049

## C9H13N (±0.02 eV)

isomer	ΔH relative to the lowest isomer listed (eV)
CCNCc1ccccc1	0.000
CNCCc1ccccc1	0.022
C#CC1CCN(C=C)CC1	2.125
C#C[C@@H]1CCC[C@H](C=C)N1	2.136
C#CN1CCC(C=C)CC1	2.392
C#C[C@@H]1CCN(C2CC2)C1	2.756